# Bond dissociation enthalpies (calculated, gas phase, 298.15 K, from a machine-learned potential, ±2 kJ/mol)

## CCC(=O)COS(=O)(=O)O

| bond | radicals formed | bond dissociation enthalpy (kJ/mol) |
| --- | --- | --- |
| C-C | methyl radical ([CH3]) + [CH2]C(=O)COS(=O)(=O)O | 356 |
| C-O | [CH2]C(=O)CC + [O]S(=O)(=O)O | 362 |
| O-S | CCC(=O)C[O] + O=[S](=O)O | 365 |
| C-C | CC[C]=O + [CH2]OS(=O)(=O)O | 367 |
| C-C | ethyl radical ([CH2]C) + O=[C]COS(=O)(=O)O | 372 |
| C-H | C[CH]C(=O)COS(=O)(=O)O + hydrogen atom ([H]) | 380 |
| C-H | CCC(=O)[CH]OS(=O)(=O)O + hydrogen atom ([H]) | 380 |
| O-S | CCC(=O)CO[S](=O)=O + hydroxyl radical ([OH]) | 403 |
| C-H | [CH2]CC(=O)COS(=O)(=O)O + hydrogen atom ([H]) | 428 |
| O-H | CCC(=O)COS([O])(=O)=O + hydrogen atom ([H]) | 482 |

## NCC1CC2CSCNC2C1

| bond | radicals formed | bond dissociation enthalpy (kJ/mol) |
| --- | --- | --- |
| C-C | [CH2]N + [CH]1CC2CSCNC2C1 | 334 |
| C-N | amino radical ([NH2]) + [CH2]C1CC2CSCNC2C1 | 364 |
| C-H | NCC1CC2[CH]SCNC2C1 + hydrogen atom ([H]) | 386 |
| C-H | NCC1CC2CS[CH]NC2C1 + hydrogen atom ([H]) | 387 |
| C-H | N[CH]C1CC2CSCNC2C1 + hydrogen atom ([H]) | 389 |
| C-H | NCC1C[C]2NCSCC2C1 + hydrogen atom ([H]) | 392 |
| N-H | NCC1CC2CSC[N]C2C1 + hydrogen atom ([H]) | 402 |
| C-H | NCC1C[C]2CSCNC2C1 + hydrogen atom ([H]) | 402 |
| C-H | NC[C]1CC2CSCNC2C1 + hydrogen atom ([H]) | 404 |
| C-H | NCC1[CH]C2NCSCC2C1 + hydrogen atom ([H]) | 410 |
| C-H | NCC1[CH]C2CSCNC2C1 + hydrogen atom ([H]) | 413 |
| N-H | [NH]CC1CC2CSCNC2C1 + hydrogen atom ([H]) | 424 |

## ON=C([SiH3])COC(F)(F)F

| bond | radicals formed | bond dissociation enthalpy (kJ/mol) |
| --- | --- | --- |
| N-O | hydroxyl radical ([OH]) + [N]=C([SiH3])COC(F)(F)F | 257 |
| C-O | [CH2]C([SiH3])=NO + [O]C(F)(F)F | 348 |
| O-H | [O]N=C([SiH3])COC(F)(F)F + hydrogen atom ([H]) | 353 |
| C-H | ON=C([SiH3])[CH]OC(F)(F)F + hydrogen atom ([H]) | 360 |
| C-C | ON=[C][SiH3] + [CH2]OC(F)(F)F | 371 |
| Si-H | ON=C([SiH2])COC(F)(F)F + hydrogen atom ([H]) | 381 |
| C-Si | ON=[C]COC(F)(F)F + [SiH3] | 392 |
| C-O | [O]CC([SiH3])=NO + F[C](F)F | 435 |
| C-F | ON=C([SiH3])CO[C](F)F + fluorine atom ([F]) | 536 |

## CC(C)C1CCCC1O

| bond | radicals formed | bond dissociation enthalpy (kJ/mol) |
| --- | --- | --- |
| C-C | isopropyl radical (C[CH]C) + OC1[CH]CCC1 | 355 |
| C-C | methyl radical ([CH3]) + C[CH]C1CCCC1O | 365 |
| C-O | CC(C)C1[CH]CCC1 + hydroxyl radical ([OH]) | 390 |
| C-H | CC(C)C1CCC[C]1O + hydrogen atom ([H]) | 392 |
| C-H | CC(C)[C]1CCCC1O + hydrogen atom ([H]) | 401 |
| C-H | C[C](C)C1CCCC1O + hydrogen atom ([H]) | 404 |
| C-H | CC(C)C1C[CH]CC1O + hydrogen atom ([H]) | 404 |
| C-H | CC(C)C1[CH]CCC1O + hydrogen atom ([H]) | 406 |
| C-H | CC(C)C1CC[CH]C1O + hydrogen atom ([H]) | 406 |
| C-H | [CH2]C(C)C1CCCC1O + hydrogen atom ([H]) | 425 |
| O-H | CC(C)C1CCCC1[O] + hydrogen atom ([H]) | 438 |

## Cc1ccncc1O

| bond | radicals formed | bond dissociation enthalpy (kJ/mol) |
| --- | --- | --- |
| O-H | Cc1ccncc1[O] + hydrogen atom ([H]) | 363 |
| C-H | [CH2]c1ccncc1O + hydrogen atom ([H]) | 379 |
| C-C | methyl radical ([CH3]) + Oc1[c]ccnc1 | 439 |
| C-H | Cc1ccn[c]c1O + hydrogen atom ([H]) | 444 |
| C-H | Cc1c[c]ncc1O + hydrogen atom ([H]) | 453 |
| C-O | Cc1[c]cncc1 + hydroxyl radical ([OH]) | 467 |
| C-H | Cc1[c]cncc1O + hydrogen atom ([H]) | 473 |

## C#CCC(C)CS

| bond | radicals formed | bond dissociation enthalpy (kJ/mol) |
| --- | --- | --- |
| C-S | C#CCC([CH2])C + sulfanyl radical ([SH]) | 317 |
| C-C | C#C[CH2] + C[CH]CS | 323 |
| C-C | C#CC[CH]C + [CH2]S | 351 |
| S-H | C#CCC(C)C[S] + hydrogen atom ([H]) | 364 |
| C-C | C#CC[CH]CS + methyl radical ([CH3]) | 372 |
| C-H | C#C[CH]C(C)CS + hydrogen atom ([H]) | 375 |
| C-H | C#CCC(C)[CH]S + hydrogen atom ([H]) | 398 |
| C-H | C#CC[C](C)CS + hydrogen atom ([H]) | 403 |
| C-H | C#CCC([CH2])CS + hydrogen atom ([H]) | 427 |
| C-C | [C]#C + [CH2]C(C)CS | 529 |
| C-H | [C]#CCC(C)CS + hydrogen atom ([H]) | 557 |

## FC(F)(F)C1CCCC(c2ccccc2)O1

| bond | radicals formed | bond dissociation enthalpy (kJ/mol) |
| --- | --- | --- |
| C-H | FC(F)(F)C1CCC[C](c2ccccc2)O1 + hydrogen atom ([H]) | 360 |
| C-H | FC(F)(F)[C]1CCCC(c2ccccc2)O1 + hydrogen atom ([H]) | 401 |
| C-C | F[C](F)F + [CH]1CCCC(c2ccccc2)O1 | 402 |
| C-H | FC(F)(F)C1C[CH]CC(c2ccccc2)O1 + hydrogen atom ([H]) | 415 |
| C-C | FC(F)(F)C1CCC[CH]O1 + phenyl radical ([c]1ccccc1) | 423 |
| C-H | FC(F)(F)C1CC[CH]C(c2ccccc2)O1 + hydrogen atom ([H]) | 423 |
| C-H | FC(F)(F)C1[CH]CCC(c2ccccc2)O1 + hydrogen atom ([H]) | 424 |
| C-H | FC(F)(F)C1CCCC(c2[c]cccc2)O1 + hydrogen atom ([H]) | 471 |
| C-H | FC(F)(F)C1CCCC(c2c[c]ccc2)O1 + hydrogen atom ([H]) | 471 |
| C-H | FC(F)(F)C1CCCC(c2cc[c]cc2)O1 + hydrogen atom ([H]) | 472 |
| C-F | fluorine atom ([F]) + F[C](F)C1CCCC(c2ccccc2)O1 | 534 |

## C=Cc1ccc(CN)nc1

| bond | radicals formed | bond dissociation enthalpy (kJ/mol) |
| --- | --- | --- |
| C-N | [CH2]c1ccc(C=C)cn1 + amino radical ([NH2]) | 307 |
| C-H | C=Cc1ccc([CH]N)nc1 + hydrogen atom ([H]) | 314 |
| C-C | C=Cc1cc[c]nc1 + [CH2]N | 388 |
| N-H | C=Cc1ccc(C[NH])nc1 + hydrogen atom ([H]) | 417 |
| C-H | C=[C]c1ccc(CN)nc1 + hydrogen atom ([H]) | 433 |
| C-H | C=Cc1[c]nc(CN)cc1 + hydrogen atom ([H]) | 448 |
| C-H | [CH]=Cc1ccc(CN)nc1 + hydrogen atom ([H]) | 466 |
| C-H | C=Cc1[c]cc(CN)nc1 + hydrogen atom ([H]) | 466 |
| C-H | C=Cc1c[c]c(CN)nc1 + hydrogen atom ([H]) | 472 |
| C-C | vinyl radical ([CH]=C) + NCc1cc[c]cn1 | 489 |